# Conformers of C[S@@](=O)/C=N/CC(N)=O (computed, isolated molecules, atoms numbered as in the SMILES, hydrogens last, ±0.1 kcal/mol)

conformer: shape | energy above the lowest (kcal/mol)
1: C1-S2-C4-N5 83°; C4-N5-C6-C7 -134°; N5-C6-C7-N8 -14°; C6-C7-N8-H16 3° | 0.00
2: C1-S2-C4-N5 73°; C4-N5-C6-C7 -137°; N5-C6-C7-N8 -12°; C6-C7-N8-H16 1° | 0.04
3: C1-S2-C4-N5 94°; C4-N5-C6-C7 135°; N5-C6-C7-N8 17°; C6-C7-N8-H16 175° | 0.24
4: C1-S2-C4-N5 99°; C4-N5-C6-C7 137°; N5-C6-C7-N8 17°; C6-C7-N8-H16 177° | 0.26
5: C1-S2-C4-N5 49°; C4-N5-C6-C7 135°; N5-C6-C7-N8 16°; C6-C7-N8-H16 1° | 0.46